Computed bonds broken and formed (isolated molecules, 298.15 K, bond dissociation enthalpies in kcal/mol, machine-learned potential, ±0.5 kcal/mol)

CC(C)CC(N)CN + ClCl (chlorine) → CC(C)CCl + NCC(N)Cl; broken C-C in CC(C)CC(N)CN 80.9, Cl-Cl in ClCl (chlorine) 57.8; formed C-Cl in CC(C)CCl 85.5, C-Cl in NCC(N)Cl 83.3; ΔH 138.7 - 168.8 = -30.1 kcal/mol